## Conformers, computed (isolated molecules, atoms numbered as in the SMILES, hydrogens last, from a machine-learned potential, ±0.4 kJ/mol)

### CNC(=O)Nc1ccc(N)cc1

conformer	shape	energy above the lowest (kJ/mol)
1	C1-N2-C3-O4 9°; N2-C3-N5-C6 10°; C3-N5-C6-C7 -67°; C8-C9-N10-H20 156°	0.0
2	C1-N2-C3-O4 -10°; N2-C3-N5-C6 177°; C3-N5-C6-C7 16°; C8-C9-N10-H20 -27°	3.6
3	C1-N2-C3-O4 166°; N2-C3-N5-C6 -176°; C3-N5-C6-C7 -5°; C8-C9-N10-H20 27°	7.1
4	C1-N2-C3-O4 152°; N2-C3-N5-C6 -38°; C3-N5-C6-C7 -37°; C8-C9-N10-H20 -26°	13.6

### C1C[C@H]2C[C@H]3CSCC[C@H]3[C@H]2C1

conformer	shape	energy above the lowest (kJ/mol)
1	C4 on C5 axial; C11 on C10 equatorial	0.0
2	differs in other angles	11.3

### C1C[C@H]2C[C@H]3CSCC[C@H]3[C@@H]2C1

conformer	shape	energy above the lowest (kJ/mol)
1	differs in other angles	0.0
2	differs in other angles	1.3
3	differs in other angles	15.7

### C1C[C@H]2C[C@H]3CSCC[C@@H]3[C@H]2C1

conformer	shape	energy above the lowest (kJ/mol)
1	C4 on C5 equatorial; C11 on C10 equatorial	0.0
2	differs in other angles	18.8
3	differs in other angles	24.8